## Calculated reaction enthalpies from bond strengths (gas phase, 298.15 K, bond dissociation enthalpies in kcal/mol, from a machine-learned potential, ±0.5 kcal/mol)

FC(F)CC=CS + methane, C → CC=CCC(F)F + hydrogen sulfide, S
Broken: C-S in FC(F)CC=CS 86.9, C-H in methane, C 104.7
Formed: C-C in CC=CCC(F)F 102.1, S-H in hydrogen sulfide, S 90.9
ΔH = 191.6 - 193.0 = -1.4 kcal/mol

COC(=O)C(CO)CO + methane, C → methyl acetate, COC(C)=O + OCCCO
Broken: C-C in COC(=O)C(CO)CO 96.7, C-H in methane, C 104.7
Formed: C-C in methyl acetate, COC(C)=O 94.5, C-H in OCCCO 101.0
ΔH = 201.4 - 195.5 = 5.9 kcal/mol